## Computed conformers (gas phase, atoms numbered as in the SMILES, hydrogens last, from a machine-learned potential, ±0.4 kJ/mol)

### NS(=O)(=O)[C@H]1C[C@@H](/C=N\c2nnccc2C(=O)O)CN1

conformer: shape, energy above the lowest (kJ/mol)
1: H21-N1-S2-O3 -133°; N1-S2-C5-C6 74°; C6-C7-C8-N9 -97°; C8-N9-C10-N11 39°; C14-C15-C16-O17 -9°; hydrogen bond O18-H···N9 1.75 Å, 0.00
2: H21-N1-S2-O3 123°; N1-S2-C5-C6 76°; C6-C7-C8-N9 -138°; C8-N9-C10-N11 -43°; C14-C15-C16-O17 10°; hydrogen bond O18-H···N9 1.76 Å, 1.61
3: H21-N1-S2-O3 105°; N1-S2-C5-C6 -177°; C6-C7-C8-N9 -144°; C8-N9-C10-N11 -40°; C14-C15-C16-O17 10°; hydrogen bond O18-H···N9 1.75 Å, 5.22
4: H21-N1-S2-O3 -142°; N1-S2-C5-C6 -169°; C6-C7-C8-N9 -149°; C8-N9-C10-N11 -37°; C14-C15-C16-O17 8°; hydrogen bond O18-H···N9 1.74 Å, 6.92
5: H21-N1-S2-O3 -13°; N1-S2-C5-C6 -169°; C6-C7-C8-N9 -63°; C8-N9-C10-N11 -34°; C14-C15-C16-O17 6°; hydrogen bond O18-H···N9 1.73 Å, 9.23

### NS(=O)(=O)[C@H]1C[C@H](C=O)[C@@H]2CCCCN[C@H]2C1

1: H18-N1-S2-O3 -135°; N1-S2-C5-C6 62°; C6-C7-C8-O9 -2°; S2 on C5 equatorial; C8 on C7 axial; C11 on C10 equatorial; N15 on C16 equatorial, 0.00
2: H18-N1-S2-O3 -124°; N1-S2-C5-C6 174°; C6-C7-C8-O9 -5°; S2 on C5 equatorial; C8 on C7 axial; C11 on C10 equatorial; N15 on C16 equatorial, 1.96
3: H18-N1-S2-O3 -9°; N1-S2-C5-C6 61°; C6-C7-C8-O9 3°; S2 on C5 equatorial; C8 on C7 axial; C11 on C10 equatorial; N15 on C16 equatorial, 2.87
4: H18-N1-S2-O3 -124°; N1-S2-C5-C6 -64°; C6-C7-C8-O9 -109°; S2 on C5 equatorial; C8 on C7 axial; C11 on C10 equatorial; N15 on C16 equatorial, 8.03
5: H18-N1-S2-O3 -1°; N1-S2-C5-C6 63°; C6-C7-C8-O9 -107°; S2 on C5 equatorial; C8 on C7 axial; C11 on C10 equatorial; N15 on C16 equatorial, 8.66

### NS(=O)(=O)[C@H]1C[C@@H](C=O)[C@H]2CCCCN[C@H]2C1

1: H18-N1-S2-O3 -131°; N1-S2-C5-C6 -61°; C6-C7-C8-O9 0°; S2 on C5 equatorial; C8 on C7 equatorial; C11 on C10 axial; N15 on C16 equatorial, 0.00
2: H18-N1-S2-O3 -125°; N1-S2-C5-C6 61°; C6-C7-C8-O9 -4°; S2 on C5 equatorial; C8 on C7 equatorial; C11 on C10 axial; N15 on C16 equatorial, 0.55
3: H18-N1-S2-O3 -126°; N1-S2-C5-C6 -63°; C6-C7-C8-O9 143°; S2 on C5 equatorial; C8 on C7 equatorial; C11 on C10 axial; N15 on C16 equatorial, 1.97
4: H18-N1-S2-O3 -130°; N1-S2-C5-C6 176°; C6-C7-C8-O9 -2°; S2 on C5 equatorial; C8 on C7 equatorial; C11 on C10 axial; N15 on C16 equatorial, 2.90
5: H18-N1-S2-O3 -7°; N1-S2-C5-C6 -62°; C6-C7-C8-O9 2°; S2 on C5 equatorial; C8 on C7 equatorial; C11 on C10 axial; N15 on C16 equatorial, 9.80

### NS(=O)(=O)[C@H]1C[C@H](CCO)C[C@H]1Nc1ncsn1

1: H19-N1-S2-O3 41°; N1-S2-C5-C6 -179°; C6-C7-C8-C9 -179°; C7-C8-C9-O10 -59°; C8-C9-O10-H29 -178°; hydrogen bond N1-H···N18 2.04 Å, 0.00
2: H19-N1-S2-O3 177°; N1-S2-C5-C6 164°; C6-C7-C8-C9 166°; C7-C8-C9-O10 66°; C8-C9-O10-H29 -73°, 4.74
3: H19-N1-S2-O3 128°; N1-S2-C5-C6 -177°; C6-C7-C8-C9 173°; C7-C8-C9-O10 69°; C8-C9-O10-H29 -180°; hydrogen bond N13-H···O3 2.04 Å, 6.63
4: H19-N1-S2-O3 -129°; N1-S2-C5-C6 61°; C6-C7-C8-C9 69°; C7-C8-C9-O10 -177°; C8-C9-O10-H29 -179°; hydrogen bond N13-H···O3 2.10 Å, 6.68
5: H19-N1-S2-O3 129°; N1-S2-C5-C6 54°; C6-C7-C8-C9 172°; C7-C8-C9-O10 -178°; C8-C9-O10-H29 -63°, 7.42